Computed reaction thermochemistry (gas phase, 298.15 K, from a machine-learned potential, ±2 kJ/mol):

reaction,heat of reaction (kJ/mol),ΔG (kJ/mol),log10 K
CCC(=O)N(C)CBr + C (methane) = CCC (propane) + CN(C=O)CBr,33.2,26.2,-4.6
CCC(=O)N(C)CBr + Cl (hydrogen chloride) = CCC(=O)N(C)CCl + Br (hydrogen bromide),10.7,10.4,-1.8